## Bonds broken and formed, computed (gas phase, 298.15 K, bond dissociation enthalpies in kcal/mol, ±0.6 kcal/mol)

CP(C)CC(O)C(O)S(C)(=O)=O + Cl → CS(=O)(=O)C(O)Cl + CP(C)CCO; broken C-C in CP(C)CC(O)C(O)S(C)(=O)=O 83.3, Cl-H in Cl 103.0; formed C-Cl in CS(=O)(=O)C(O)Cl 76.2, C-H in CP(C)CCO 93.6; ΔH 186.3 - 169.8 = 16.5 kcal/mol

CS(=O)(=O)CC(O)C(O)C#N + CCl → C + N#CC(O)C(O)CS(=O)(=O)CCl; broken H-C in CS(=O)(=O)CC(O)C(O)C#N 104.5, C-Cl in CCl 83.6; formed H-C in C 104.7, C-Cl in N#CC(O)C(O)CS(=O)(=O)CCl 81.2; ΔH 188.1 - 185.9 = 2.2 kcal/mol

CSC(O)C(O)CCl + O → OC(O)C(O)CCl + CS; broken C-S in CSC(O)C(O)CCl 69.7, O-H in O 118.6; formed C-O in OC(O)C(O)CCl 99.1, S-H in CS 86.1; ΔH 188.3 - 185.2 = 3.1 kcal/mol